**Conformers, computed (gas phase, atoms numbered as in the SMILES, hydrogens last, ±0.4 kJ/mol)**

**C=C[C@H](OC/C=C/CO)C(=O)O**

conformer: shape, relative energy (kJ/mol)
1: C1-C2-C3-O4 2°; C2-C3-O4-C5 89°; C3-O4-C5-C6 73°; O4-C5-C6-C7 -120°; C6-C7-C8-O9 0°; hydrogen bond O12-H···O4 1.89 Å, 0.00
2: C1-C2-C3-O4 -122°; C2-C3-O4-C5 71°; C3-O4-C5-C6 67°; O4-C5-C6-C7 -121°; C6-C7-C8-O9 3°; hydrogen bond O12-H···O4 1.87 Å, 1.41
3: C1-C2-C3-O4 -6°; C2-C3-O4-C5 123°; C3-O4-C5-C6 -68°; O4-C5-C6-C7 119°; C6-C7-C8-O9 -1°; hydrogen bond O12-H···O4 1.91 Å, 2.78
4: C1-C2-C3-O4 -118°; C2-C3-O4-C5 76°; C3-O4-C5-C6 -175°; O4-C5-C6-C7 -122°; C6-C7-C8-O9 -122°; hydrogen bond O12-H···O4 1.87 Å, 3.36
5: C1-C2-C3-O4 -126°; C2-C3-O4-C5 170°; C3-O4-C5-C6 72°; O4-C5-C6-C7 -115°; C6-C7-C8-O9 -114°; hydrogen bond O12-H···O9 2.13 Å, 3.67

**C=C[C@H](OC/C=C\CO)C(=O)O**

1: C1-C2-C3-O4 -129°; C2-C3-O4-C5 178°; C3-O4-C5-C6 -63°; O4-C5-C6-C7 120°; C6-C7-C8-O9 -117°; hydrogen bond O9-H···O11 2.02 Å, 0.00
2: C1-C2-C3-O4 -3°; C2-C3-O4-C5 167°; C3-O4-C5-C6 -176°; O4-C5-C6-C7 -85°; C6-C7-C8-O9 56°; hydrogen bond O12-H···O9 1.81 Å; hydrogen bond O12-H···O4 2.26 Å, 1.94
3: C1-C2-C3-O4 -114°; C2-C3-O4-C5 78°; C3-O4-C5-C6 170°; O4-C5-C6-C7 5°; C6-C7-C8-O9 -73°; hydrogen bond O12-H···O9 1.88 Å; hydrogen bond O12-H···O4 2.05 Å, 7.67
4: C1-C2-C3-O4 -120°; C2-C3-O4-C5 77°; C3-O4-C5-C6 74°; O4-C5-C6-C7 -118°; C6-C7-C8-O9 127°; hydrogen bond O12-H···O4 1.88 Å, 8.79
5: C1-C2-C3-O4 4°; C2-C3-O4-C5 85°; C3-O4-C5-C6 74°; O4-C5-C6-C7 -108°; C6-C7-C8-O9 100°; hydrogen bond O12-H···O4 1.89 Å, 9.60

**NC(=O)[C@]1(CCO)[C@H](/N=N/[C@H]2CCNC2)[C@H]2CCCS[C@H]21**

1: H22-N1-C2-O3 -4°; N1-C2-C4-C5 109°; C2-C4-C5-C6 -66°; C4-C5-C6-O7 -68°; C5-C6-O7-H28 118°; C8 on C16 axial; C4 on C21 axial; hydrogen bond N1-H···N9 1.95 Å; hydrogen bond O7-H···N14 1.97 Å, 0.00
2: H22-N1-C2-O3 -163°; N1-C2-C4-C5 67°; C2-C4-C5-C6 58°; C4-C5-C6-O7 177°; C5-C6-O7-H28 -67°; C8 on C16 axial; C4 on C21 axial; hydrogen bond N1-H···N9 2.23 Å, 17.84
3: H22-N1-C2-O3 -3°; N1-C2-C4-C5 114°; C2-C4-C5-C6 -59°; C4-C5-C6-O7 -60°; C5-C6-O7-H28 179°; hydrogen bond N1-H···N9 1.95 Å, 23.93
4: H22-N1-C2-O3 5°; N1-C2-C4-C5 132°; C2-C4-C5-C6 -68°; C4-C5-C6-O7 -179°; C5-C6-O7-H28 -61°; hydrogen bond N1-H···N9 1.97 Å, 27.92
5: H22-N1-C2-O3 179°; N1-C2-C4-C5 -94°; C2-C4-C5-C6 -46°; C4-C5-C6-O7 -51°; C5-C6-O7-H28 78°; hydrogen bond O7-H···O3 2.03 Å, 31.95

**CC(=O)Oc1ccc(C(=O)O)o1**

1: C1-C2-O4-C5 180°; C2-O4-C5-C6 -1°; C7-C8-C9-O10 -180°; C8-C9-O11-H18 -180°, 0.00
2: C1-C2-O4-C5 179°; C2-O4-C5-C6 0°; C7-C8-C9-O10 0°; C8-C9-O11-H18 180°, 0.31
3: C1-C2-O4-C5 -179°; C2-O4-C5-C6 -104°; C7-C8-C9-O10 0°; C8-C9-O11-H18 -180°, 3.07
4: C1-C2-O4-C5 180°; C2-O4-C5-C6 1°; C7-C8-C9-O10 0°; C8-C9-O11-H18 0°, 9.34